## Calculated enthalpies of isomers (gas phase, 298.15 K)

### C7H14OSi (±1.7 kJ/mol)

{"isomer": "C[Si](C)(C)C(=O)C1CC1", "delta_h_relative_to_the_lowest_isomer_listed_kj_per_mol": 0.0}
{"isomer": "C[Si](C)(C)[C@H]1C=C(O)C1", "delta_h_relative_to_the_lowest_isomer_listed_kj_per_mol": 28.0}
{"isomer": "CC(=O)C[C@H]1CC[C@@H]1[SiH3]", "delta_h_relative_to_the_lowest_isomer_listed_kj_per_mol": 86.0}
{"isomer": "COCC1=CCC[C@H]1[SiH3]", "delta_h_relative_to_the_lowest_isomer_listed_kj_per_mol": 115.9}
{"isomer": "[SiH3][C@H]1CC[C@H]([C@H]2CO2)C1", "delta_h_relative_to_the_lowest_isomer_listed_kj_per_mol": 135.4}

### C6H11F3N2OS (±2 kJ/mol)

{"isomer": "N[C@H]1CSC[C@@](N)(OC(F)(F)F)C1", "delta_h_relative_to_the_lowest_isomer_listed_kj_per_mol": 0.0}
{"isomer": "CN[C@]1(OC(F)(F)F)CCSCN1", "delta_h_relative_to_the_lowest_isomer_listed_kj_per_mol": 36.8}
{"isomer": "CC(C)(C)NC(=S)NOC(F)(F)F", "delta_h_relative_to_the_lowest_isomer_listed_kj_per_mol": 136.4}

### C5H9ClO2 (±0.8 kJ/mol)

{"isomer": "OC/C=C/[C@H](O)CCl", "delta_h_relative_to_the_lowest_isomer_listed_kj_per_mol": 0.0}
{"isomer": "OC/C=C\\[C@H](O)CCl", "delta_h_relative_to_the_lowest_isomer_listed_kj_per_mol": 4.2}

### C6H10O2S (±1.7 kJ/mol)

{"isomer": "CC/C(O)=C/C(=O)CS", "delta_h_relative_to_the_lowest_isomer_listed_kj_per_mol": 0.0}
{"isomer": "CCC1=CCCS1(=O)=O", "delta_h_relative_to_the_lowest_isomer_listed_kj_per_mol": 62.9}
{"isomer": "O=C(/C=C/CS)CCO", "delta_h_relative_to_the_lowest_isomer_listed_kj_per_mol": 68.4}
{"isomer": "OCC(=S)OCC1CC1", "delta_h_relative_to_the_lowest_isomer_listed_kj_per_mol": 137.2}

### C4H8O5S2 (±2 kJ/mol)

{"isomer": "CS(=O)(=O)[C@H](O)C(=O)OCS", "delta_h_relative_to_the_lowest_isomer_listed_kj_per_mol": 0.0}
{"isomer": "CS(=O)(=O)COC(=O)[C@H](O)S", "delta_h_relative_to_the_lowest_isomer_listed_kj_per_mol": 3.0}

### C10H11Cl (±0.9 kJ/mol)

{"isomer": "CC/C=C/c1ccc(Cl)cc1", "delta_h_relative_to_the_lowest_isomer_listed_kj_per_mol": 0.0}
{"isomer": "CC/C=C\\c1ccc(Cl)cc1", "delta_h_relative_to_the_lowest_isomer_listed_kj_per_mol": 8.1}

### C14H16 (±1 kJ/mol)

{"isomer": "C=CC[C@H]1C[C@@H]1/C=C/c1ccccc1", "delta_h_relative_to_the_lowest_isomer_listed_kj_per_mol": 0.0}
{"isomer": "C=CC[C@H]1C[C@@H]1/C=C\\c1ccccc1", "delta_h_relative_to_the_lowest_isomer_listed_kj_per_mol": 4.9}
{"isomer": "C=CC[C@H]1C[C@H]1/C=C/c1ccccc1", "delta_h_relative_to_the_lowest_isomer_listed_kj_per_mol": 6.1}
{"isomer": "C=CC[C@H]1C[C@H]1/C=C\\c1ccccc1", "delta_h_relative_to_the_lowest_isomer_listed_kj_per_mol": 9.4}

### C5H8FNO4S (±2 kJ/mol)

{"isomer": "CS(=O)(=O)CC(=O)O/N=C\\CF", "delta_h_relative_to_the_lowest_isomer_listed_kj_per_mol": 0.0}
{"isomer": "CS(=O)(=O)/C=N/OC(=O)CCF", "delta_h_relative_to_the_lowest_isomer_listed_kj_per_mol": 19.0}